Calculated interaction energies (gas phase, molecules kept rigid in the shapes that they have in contact, zero with the same shapes far apart, machine-learned potential, ±0.4 kJ/mol)

C#C/C(C)=N/C and CC=O, N···C

| distance (Å) | interaction energy (kJ/mol) |
| --- | --- |
| 2.66 | -13.2 |
| 2.86 | -23.0 |
| 3.06 | -25.2 |
| 3.26 | -23.8 |
| 3.46 | -21.1 |
| 3.76 | -16.6 |
| 4.06 | -12.8 |
| 4.56 | -8.2 |
| 5.06 | -5.4 |
| 6.06 | -2.6 |
| 7.06 | -1.5 |
| 9.06 | -0.6 |

CC#CC1CC1 and c1ccccc1, C···C

| distance (Å) | interaction energy (kJ/mol) |
| --- | --- |
| 3.15 | -8.3 |
| 3.35 | -13.4 |
| 3.55 | -14.6 |
| 3.75 | -13.9 |
| 3.95 | -12.4 |
| 4.25 | -9.8 |
| 4.55 | -7.4 |
| 5.05 | -4.5 |
| 5.55 | -2.8 |
| 6.55 | -1.1 |
| 7.55 | -0.5 |
| 9.55 | -0.1 |

CCC(=O)NC and c1cnc[nH]1, O···H

| distance (Å) | interaction energy (kJ/mol) |
| --- | --- |
| 1.45 | -17.6 |
| 1.65 | -38.7 |
| 1.85 | -43.3 |
| 2.05 | -40.8 |
| 2.25 | -35.9 |
| 2.55 | -28.1 |
| 2.85 | -21.6 |
| 3.35 | -14.0 |
| 3.85 | -9.4 |
| 4.85 | -4.9 |
| 5.85 | -2.9 |
| 7.85 | -1.3 |

CS(C)=O and [H][H], S···H

| distance (Å) | interaction energy (kJ/mol) |
| --- | --- |
| 2.69 | -1.9 |
| 2.89 | -3.9 |
| 3.09 | -4.4 |
| 3.29 | -4.2 |
| 3.49 | -3.7 |
| 3.79 | -2.8 |
| 4.09 | -2.1 |
| 4.59 | -1.2 |
| 5.09 | -0.7 |
| 6.09 | -0.3 |
| 7.09 | -0.1 |
| 9.09 | 0.0 |

CC(N)=S and C#C, S···C

| distance (Å) | interaction energy (kJ/mol) |
| --- | --- |
| 3.29 | -11.1 |
| 3.49 | -17.3 |
| 3.69 | -18.8 |
| 3.89 | -17.9 |
| 4.09 | -16.1 |
| 4.39 | -12.7 |
| 4.69 | -9.7 |
| 5.19 | -5.9 |
| 5.69 | -3.7 |
| 6.69 | -1.5 |
| 7.69 | -0.7 |
| 9.69 | -0.2 |

CNC(C)=O and O=S=O, O···S

| distance (Å) | interaction energy (kJ/mol) |
| --- | --- |
| 2.20 | -21.0 |
| 2.40 | -31.7 |
| 2.60 | -34.4 |
| 2.80 | -32.8 |
| 3.00 | -29.1 |
| 3.30 | -22.9 |
| 3.60 | -17.3 |
| 4.10 | -10.9 |
| 4.60 | -7.1 |
| 5.60 | -3.4 |
| 6.60 | -1.8 |
| 8.60 | -0.7 |